# Heats of reaction (calculated, gas phase, 298.15 K, machine-learned potential, ±0.9 kcal/mol)

reaction,type,heat of reaction (kcal/mol)
O=C(Nc1nn[nH]n1)Oc1ccc2[nH]cnc2c1O + O[N+](=O)[O-] (nitric acid) → O=C(Nc1nn[nH]n1)Oc1ccc2[nH]c([N+](=O)[O-])nc2c1O + O (water),nitration of the aromatic ring with nitric acid,-25.6
CC(C)(C)CSCN + ClCl (chlorine) → CC(C)(C)CSC(N)Cl + Cl (hydrogen chloride),chlorination of a saturated carbon,-32.2